Bonds broken and formed, computed (isolated molecules, 298.15 K, bond dissociation enthalpies in kJ/mol, ±2 kJ/mol)

COCCOC=O + chloromethane, CCl -> methyl formate, COC=O + COCCCl; broken O-C in COCCOC=O 383.4, C-Cl in chloromethane, CCl 349.7; formed O-C in methyl formate, COC=O 377.4, C-Cl in COCCCl 354.7; ΔH 733.1 - 732.1 = 1.0 kJ/mol

COCOC=O + chloromethane, CCl -> methane, C + O=COCOCCl; broken H-C in COCOC=O 411.4, C-Cl in chloromethane, CCl 349.7; formed H-C in methane, C 438.0, C-Cl in O=COCOCCl 350.8; ΔH 761.1 - 788.8 = -27.7 kJ/mol